Bonds broken and formed, computed (isolated molecules, 298.15 K, bond dissociation enthalpies in kcal/mol, ±0.6 kcal/mol):

COC(=O)c1cc(F)cnc1[N+](=O)[O-] + OO → COO + O=C(O)c1cc(F)cnc1[N+](=O)[O-]; broken O-C in COC(=O)c1cc(F)cnc1[N+](=O)[O-] 103.0, O-O in OO 50.1; formed O-O in COO 44.1, C-O in O=C(O)c1cc(F)cnc1[N+](=O)[O-] 110.6; ΔH 153.1 - 154.7 = -1.6 kcal/mol